Relaxed molecules, calculated positions (Å). Atoms in the order of the SMILES, hydrogens last

{"atoms": ["C", "O", "C", "C", "N", "C", "O", "C", "S", "C", "O", "O", "H", "H", "H", "H", "H", "H", "H", "H", "H", "H", "H", "H", "H"],
 "positions": [[2.377, 1.617, -0.782], [1.107, 1.179, -1.228], [0.06, 1.949, -0.69], [-1.237, 1.25, -1.033], [-1.43, -0.009, -0.33], [-2.428, -0.169, 0.574], [-2.615, -1.191, 1.207], [-0.543, -1.111, -0.553], [0.748, -1.294, 0.72], [0.17, -2.61, 1.744], [0.785, -0.101, 1.518], [1.929, -1.748, 0.04], [2.567, 2.644, -1.109], [3.113, 0.951, -1.219], [2.439, 1.56, 0.306], [0.057, 2.955, -1.128], [0.168, 2.033, 0.395], [-2.078, 1.895, -0.78], [-1.265, 1.067, -2.109], [-3.067, 0.718, 0.674], [-1.098, -2.049, -0.565], [0.014, -0.968, -1.474], [0.117, -3.518, 1.15], [-0.802, -2.336, 2.143], [0.915, -2.712, 2.529]]}

Bonds of each atom but hydrogen, with their lengths:
C1: O2 1.416, H13 1.094, H14 1.085, H15 1.091
O2: C1 1.416, C3 1.407
C3: O2 1.407, C4 1.513, H16 1.097, H17 1.094
C4: C3 1.513, N5 1.455, H18 1.090, H19 1.092
N5: C4 1.455, C6 1.356, C8 1.432
C6: N5 1.356, O7 1.217, H20 1.098
O7: C6 1.217
C8: N5 1.432, S9 1.822, H21 1.090, H22 1.086
S9: C8 1.822, C10 1.765, O11 1.436, O12 1.436
C10: S9 1.765, H23 1.086, H24 1.086, H25 1.087
O11: S9 1.436
O12: S9 1.436

Double bonds: C6=O7, S9=O11, S9=O12

SMILES: COCCN(C=O)CS(C)(=O)=O


{"atoms": ["C", "O", "C", "N", "O", "C", "O", "O", "H", "H", "H", "H", "H", "H", "H"],
 "positions": [[-0.307, 1.831, 0.112], [-1.139, 0.804, 0.642], [-1.233, -0.328, -0.187], [-0.078, -1.18, -0.054], [0.189, -1.473, 1.3], [1.058, -0.929, -0.832], [0.987, -0.444, -1.927], [2.2, -1.342, -0.279], [0.742, 1.531, 0.083], [-0.417, 2.687, 0.77], [-0.621, 2.095, -0.898], [-2.101, -0.881, 0.155], [-1.313, -0.065, -1.239], [0.042, -0.628, 1.753], [1.992, -1.68, 0.604]]}

Bonds of each atom but hydrogen, with their lengths:
C1: O2 1.424, H9 1.091, H10 1.085, H11 1.090
O2: C1 1.424, C3 1.406
C3: O2 1.406, N4 1.441, H12 1.085, H13 1.087
N4: C3 1.441, O5 1.411, C6 1.400
O5: N4 1.411, H14 0.970
C6: N4 1.400, O7 1.200, O8 1.334
O7: C6 1.200
O8: C6 1.334, H15 0.968

Double bond: C6=O7

SMILES: COCN(O)C(=O)O


{"atoms": ["C", "B", "Br", "H", "H", "H", "H"],
 "positions": [[0.32, 0.063, 0.659], [-0.273, -0.197, -0.747], [-1.549, 0.99, -1.525], [-0.044, 0.962, 1.149], [1.41, 0.114, 0.583], [0.115, -0.8, 1.297], [0.021, -1.131, -1.417]]}

Bonds of each atom but hydrogen, with their lengths:
C1: B2 1.548, H4 1.087, H5 1.094, H6 1.093
B2: C1 1.548, Br3 1.909, H7 1.186
Br3: B2 1.909

SMILES: CBBr


{"atoms": ["C", "O", "C", "O", "C", "B", "C", "C", "O", "H", "H", "H", "H", "H", "H", "H", "H", "H"],
 "positions": [[-2.003, 1.577, -1.725], [-1.268, 0.352, -1.82], [-0.862, -0.148, -0.643], [-1.099, 0.392, 0.413], [-0.084, -1.417, -0.794], [1.244, -1.446, 0.067], [1.524, -0.355, 1.101], [1.43, 0.271, 2.429], [2.112, 0.126, 0.113], [-2.915, 1.426, -1.155], [-1.401, 2.34, -1.238], [-2.229, 1.859, -2.746], [0.089, -1.637, -1.845], [-0.715, -2.222, -0.401], [2.016, -2.344, -0.032], [2.002, 1.195, 2.468], [1.783, -0.433, 3.183], [0.376, 0.464, 2.624]]}

Bonds of each atom but hydrogen, with their lengths:
C1: O2 1.432, H10 1.086, H11 1.087, H12 1.083
O2: C1 1.432, C3 1.342
C3: O2 1.342, O4 1.210, C5 1.496
O4: C3 1.210
C5: C3 1.496, B6 1.583, H13 1.088, H14 1.096
B6: C5 1.583, C7 1.529, H15 1.188
C7: B6 1.529, C8 1.471, O9 1.246
C8: C7 1.471, H16 1.087, H17 1.090, H18 1.089
O9: C7 1.246

Double bonds: C3=O4, C7=O9

SMILES: COC(=O)CBC(C)=O


{"atoms": ["C", "C", "C", "C", "F", "F", "O", "C", "O", "C", "C", "C", "C", "C", "N", "C", "C", "H", "H", "H", "H", "H", "H", "H", "H", "H", "H", "H", "H", "H", "H", "H"],
 "positions": [[0.37, -1.45, 3.284], [0.067, -0.104, 2.666], [1.245, 0.587, 1.987], [1.756, -0.093, 0.743], [2.371, -1.272, 1.048], [2.705, 0.697, 0.166], [-0.971, -0.335, 1.686], [-1.693, 0.738, 1.313], [-1.63, 1.813, 1.851], [-2.507, 0.422, 0.083], [-1.552, 0.281, -1.078], [-1.209, -0.969, -1.587], [-0.243, -1.102, -2.574], [0.418, 0.022, -3.073], [1.36, -0.1, -4.096], [0.071, 1.28, -2.573], [-0.898, 1.401, -1.589], [0.694, -2.166, 2.535], [-0.519, -1.835, 3.78], [1.162, -1.344, 4.024], [-0.328, 0.576, 3.418], [2.074, 0.674, 2.69], [0.941, 1.592, 1.699], [0.991, -0.3, -0.004], [-3.053, -0.507, 0.238], [-3.211, 1.236, -0.068], [-1.692, -1.854, -1.194], [0.008, -2.084, -2.956], [2.035, 0.646, -4.124], [1.811, -0.999, -4.136], [0.568, 2.161, -2.955], [-1.139, 2.383, -1.2]]}

Bonds of each atom but hydrogen, with their lengths:
C1: C2 1.512, H18 1.086, H19 1.088, H20 1.089
C2: C1 1.512, C3 1.525, O7 1.446, H21 1.088
C3: C2 1.525, C4 1.507, H22 1.090, H23 1.089
C4: C3 1.507, F5 1.364, F6 1.363, H24 1.089
F5: C4 1.364
F6: C4 1.363
O7: C2 1.446, C8 1.346
C8: O7 1.346, O9 1.204, C10 1.508
O9: C8 1.204
C10: C8 1.508, C11 1.510, H25 1.089, H26 1.087
C11: C10 1.510, C12 1.393, C17 1.394
C12: C11 1.393, C13 1.387, H27 1.082
C13: C12 1.387, C14 1.396, H28 1.083
C14: C13 1.396, N15 1.396, C16 1.397
N15: C14 1.396, H29 1.006, H30 1.007
C16: C14 1.397, C17 1.386, H31 1.081
C17: C11 1.394, C16 1.386, H32 1.083

Double bond: C8=O9
Aromatic bonds: C11:C12, C11:C17, C12:C13, C13:C14, C14:C16, C16:C17

SMILES: C[C@@H](CC(F)F)OC(=O)Cc1ccc(N)cc1


{"atoms": ["N", "C", "C", "C", "O", "C", "C", "C", "C", "C", "C", "S", "H", "H", "H", "H", "H", "H", "H", "H", "H"],
 "positions": [[0.06, -5.208, 1.753], [-0.152, -4.111, 1.457], [-0.381, -2.722, 1.069], [0.871, -2.117, 0.457], [0.539, -0.783, 0.117], [1.561, -0.087, -0.453], [1.429, 1.182, -0.858], [0.237, 2.001, -0.767], [-1.011, 1.72, -0.257], [-1.909, 2.812, -0.365], [-1.341, 3.908, -0.953], [0.288, 3.615, -1.377], [-0.676, -2.149, 1.947], [-1.199, -2.68, 0.35], [1.169, -2.675, -0.434], [1.694, -2.135, 1.175], [2.497, -0.62, -0.563], [2.311, 1.63, -1.295], [-1.262, 0.766, 0.176], [-2.931, 2.789, -0.022], [-1.792, 4.865, -1.156]]}

Bonds of each atom but hydrogen, with their lengths:
N1: C2 1.156
C2: N1 1.156, C3 1.460
C3: C2 1.460, C4 1.519, H13 1.089, H14 1.090
C4: C3 1.519, O5 1.416, H15 1.093, H16 1.092
O5: C4 1.416, C6 1.362
C6: O5 1.362, C7 1.339, H17 1.083
C7: C6 1.339, C8 1.449, H18 1.081
C8: C7 1.449, C9 1.377, S12 1.726
C9: C8 1.377, C10 1.418, H19 1.077
C10: C9 1.418, C11 1.367, H20 1.078
C11: C10 1.367, S12 1.709, H21 1.077
S12: C8 1.726, C11 1.709

Double bond: C6=C7
Triple bond: N1#C2
Aromatic bonds: C8:C9, C8:S12, C9:C10, C10:C11, C11:S12

SMILES: N#CCCO/C=C\c1cccs1